## Electron affinities of radicals (computed, isolated molecules, 298.15 K, from a machine-learned potential, ±2 kJ/mol)

radical                       anion                          electron affinity (kJ/mol)
COC(=O)[C]1CCCC(N(C)C)O1      COC(=O)[C-]1CCCC(N(C)C)O1      129.0
CC(=O)CC=CC(=O)[CH]N(C)C      CC(=O)CC=CC(=O)[CH-]N(C)C      170.1
C=C(C)C=CN(C)Cc1ccc([NH])cc1  C=C(C)C=CN(C)Cc1ccc([NH-])cc1  179.7
[CH2]C(=O)CC=CC(=O)CN(C)C     [CH2-]C(=O)CC=CC(=O)CN(C)C     221.2
[NH]C(=N)Cc1ccncc1            N=C([NH-])Cc1ccncc1            241.1
CC(=O)[CH]C=CC(=O)CN(C)C      CC(=O)[CH-]C=CC(=O)CN(C)C      246.0